## Calculated heats of reaction (gas phase, 298.15 K, from a machine-learned potential, ±3 kJ/mol)

reaction: ΔH (kJ/mol) | Gibbs energy of reaction (kJ/mol)
CC(=O)NCC=CCC(F)(F)F + methane (C) = CCC=CCNC(C)=O + fluoroform (FC(F)F): 40.2 | 31.3
CC(=O)NCC=CCC(F)(F)F + chlorine (ClCl) = CC(=O)NCC=CC(Cl)C(F)(F)F + hydrogen chloride (Cl): -102.4 | -99.6
CC(=O)NCC=CCC(F)(F)F + hydrogen chloride (Cl) = CC(=O)NCC(Cl)CCC(F)(F)F: -69.9 | -21.4
CC(=O)NCC=CCC(F)(F)F + methane (C) = ethane (CC) + O=CNCC=CCC(F)(F)F: 37.4 | 35.9
CC(=O)NCC=CCC(F)(F)F + hydrogen bromide (Br) = CC(=O)NCC(Br)CCC(F)(F)F: -82.7 | -33.6
CC(=O)NCC=CCC(F)(F)F + hydrogen ([H][H]) = CC(=O)NCCCCC(F)(F)F: -125.3 | -85.3
CC(=O)NCC=CCC(F)(F)F + hydrogen bromide (Br) = CC(=O)NCCC(Br)CC(F)(F)F: -66.9 | -15.5
CC(=O)NCC=CCC(F)(F)F + water (O) = CC(=O)NCCC(O)CC(F)(F)F: -41.1 | 10.9
CC(=O)NCC=CCC(N)=O + hydrogen ([H][H]) = CC(=O)NCCCCC(N)=O: -119.9 | -84.7
CC(=O)NCC=CCC(N)=O + hydrogen chloride (Cl) = CC(=O)NCCC(Cl)CC(N)=O: -58.5 | -11.7
CC(=O)NCC=CCC(N)=O + water (O) = acetic acid (CC(=O)O) + NCC=CCC(N)=O: 32.4 | 26.0
CC(=O)NCC=CCC(N)=O + hydrogen bromide (Br) = CC(=O)NCCC(Br)CC(N)=O: -73.3 | -25.0
CC(=O)NCC=CCC(N)=O + chlorine (ClCl) = CC(=O)NCC=CC(Cl)C(N)=O + hydrogen chloride (Cl): -109.7 | -106.8
CC(=O)NCC=CCC(N)=O + chlorine (ClCl) = CC(=O)NC(Cl)C=CCC(N)=O + hydrogen chloride (Cl): -122.1 | -120.2
CC(=O)NCC=CCC(N)=O + methane (C) = ethane (CC) + NC(=O)CC=CCNC=O: 38.7 | 37.2
CC(=O)NCC=CCC1CC1 + hydrogen ([H][H]) = CC(=O)NCC=CCC(C)C: -159.0 | -125.2
CC(=O)NCC=CCC1CC1 + water (O) = acetic acid (CC(=O)O) + NCC=CCC1CC1: 23.7 | 18.2
CC(=O)NCC=CCC1CC1 + hydrogen ([H][H]) = CC(=O)NCCCCC1CC1: -124.6 | -84.4
CC(=O)NCC=CCC1CC1 + methane (C) = CC=CCC1CC1 + N-methylacetamide (CNC(C)=O): 16.7 | 3.4
CC(=O)NCC=CCC1CC1 + 1,3-butadiene (C=CC=C) = CC(=O)NCC1CC=CCC1CC1CC1: -164.6 | -97.3
CC(=O)NCC=CCC1CC1 + hydrogen bromide (Br) = CC(=O)NCC(Br)CCC1CC1: -86.2 | -36.5
CC(=O)NCC=CCC1CC1 + hydrogen bromide (Br) = CC(=O)NCCC(Br)CC1CC1: -83.6 | -33.4
CC(=O)NCC=CCC1CC1 + water (O) = CC(=O)NCC(O)CCC1CC1: -52.8 | -1.6